Dissociation curves, computed (gas phase, molecules kept rigid in the shapes that they have in contact, zero with the same shapes far apart, machine-learned potential, ±0.1 kcal/mol):

**hydrogen cyanide, C#N and neopentane, CC(C)(C)C, C···C**

| distance (Å) | interaction energy (kcal/mol) |
| --- | --- |
| 3.26 | -0.7 |
| 3.46 | -1.2 |
| 3.66 | -1.4 |
| 3.86 | -1.3 |
| 4.06 | -1.1 |
| 4.36 | -0.9 |
| 4.66 | -0.6 |
| 5.16 | -0.4 |
| 5.66 | -0.2 |
| 6.66 | -0.1 |
| 7.66 | -0.1 |
| 9.66 | 0.0 |

**hydrogen, [H][H] and cyclopentadiene, C1=CCC=C1, H···C**

| distance (Å) | interaction energy (kcal/mol) |
| --- | --- |
| 2.57 | -0.4 |
| 2.77 | -0.9 |
| 2.97 | -1.0 |
| 3.17 | -1.0 |
| 3.37 | -0.8 |
| 3.67 | -0.6 |
| 3.97 | -0.5 |
| 4.47 | -0.3 |
| 4.97 | -0.2 |
| 5.97 | -0.1 |
| 6.97 | 0.0 |
| 8.97 | 0.0 |

**CS/C=N/C[SiH3] and ethane, CC, S···C**

| distance (Å) | interaction energy (kcal/mol) |
| --- | --- |
| 3.40 | -1.6 |
| 3.60 | -2.5 |
| 3.80 | -2.7 |
| 4.00 | -2.6 |
| 4.20 | -2.3 |
| 4.50 | -1.9 |
| 4.80 | -1.5 |
| 5.30 | -1.1 |
| 5.80 | -0.7 |
| 6.80 | -0.3 |
| 7.80 | -0.2 |
| 9.80 | 0.0 |